Conformers of OC[C@H]1C[C@H](Br)CO1, calculated (isolated molecules, atoms numbered as in the SMILES, hydrogens last, ±0.4 kJ/mol):

conformer	shape	energy above the lowest (kJ/mol)
1	H9-O1-C2-C3 -58°; O1-C2-C3-C4 -59°	0.00
2	H9-O1-C2-C3 -60°; O1-C2-C3-C4 -55°	0.79
3	H9-O1-C2-C3 52°; O1-C2-C3-C4 -176°	4.03
4	H9-O1-C2-C3 52°; O1-C2-C3-C4 -173°	4.44
5	H9-O1-C2-C3 -155°; O1-C2-C3-C4 -51°	9.08